# Geometry (calculated, isolated molecules, Å, at the energy minimum)

17
C5H6F4O2
F -2.478 1.222 0.524
C 1.451 -0.780 -1.748
H 2.508 0.796 0.005
H 0.073 0.120 2.409
O 1.897 0.872 0.744
F -3.512 -0.601 1.015
C 0.711 0.307 0.387
C 0.441 0.121 -1.072
H 0.451 1.095 -1.566
C -0.137 -0.020 1.361
H -0.549 -0.312 -1.203
H 1.213 -0.922 -2.800
C -2.445 0.127 1.287
O -1.357 -0.629 1.048
F 2.718 -0.183 -1.693
H 1.531 -1.744 -1.251
F -2.517 0.531 2.555
SMILES: O/C(=C/OC(F)(F)F)CCF

18
C5H4F6O3
C 1.089 -1.311 -0.423
F -3.618 1.719 0.225
C -2.486 1.477 0.856
C -0.566 0.127 0.758
F 3.472 -1.055 -1.728
F -2.767 1.161 2.123
F 2.133 0.566 -2.147
C -0.147 -1.100 0.020
F -1.763 2.597 0.887
O 2.078 -0.375 -0.131
C 2.844 -0.013 -1.183
O -1.077 -2.082 -0.109
H 1.401 -2.217 -0.918
O -1.853 0.483 0.211
H -1.945 -1.666 -0.129
F 3.745 0.843 -0.747
H -0.682 -0.089 1.821
H 0.142 0.935 0.613
SMILES: O/C(=C/OC(F)(F)F)COC(F)(F)F

18
C5H4F6O3
H -0.862 1.783 1.029
O -1.592 -0.146 0.805
C -2.738 -0.005 1.487
F -3.729 0.471 0.725
H 1.513 1.589 -1.516
O 0.717 1.849 -1.039
H -1.810 1.496 -0.444
C -1.082 1.062 0.241
F 3.801 -1.382 -1.767
F 3.296 -0.743 0.226
F -2.615 0.831 2.522
O 1.815 -0.613 -1.430
C 0.169 0.736 -0.497
C 2.828 -1.317 -0.880
F -3.093 -1.189 1.943
H 0.245 -1.381 -0.219
F 2.458 -2.555 -0.558
C 0.678 -0.485 -0.625
SMILES: O/C(=C\OC(F)(F)F)COC(F)(F)F

21
C8H7F3O3
H 2.003 1.490 0.154
C -1.064 0.326 2.980
O -1.695 -1.400 -1.072
C 1.142 0.838 -2.937
H 0.835 -2.103 -0.365
H 0.912 -0.954 0.972
C 1.757 1.684 -2.082
C -1.703 -1.006 1.202
H -1.139 -1.163 -1.822
F -2.305 0.785 3.141
H 0.974 0.845 -3.998
C 0.491 -1.127 -0.013
C -1.007 -1.156 0.076
F -0.404 1.229 2.250
O -1.033 -0.899 2.426
H 2.235 2.612 -2.342
H -2.779 -1.033 1.248
C 0.971 -0.068 -0.941
O 0.654 -0.246 -2.263
C 1.642 1.096 -0.779
F -0.486 0.251 4.165
SMILES: O/C(=C/OC(F)(F)F)Cc1ccco1

21
C9H9FO2
C -0.886 -2.160 -1.172
H -0.564 0.742 2.694
F 0.730 -3.842 -1.268
O -1.435 -2.589 -2.348
C -0.122 0.700 0.605
O -0.728 -0.530 0.506
C 1.096 3.166 0.981
H -0.857 -3.270 -2.704
H 1.568 4.126 1.126
H 1.527 3.086 -1.118
H -1.680 -0.202 -1.339
C 0.513 2.500 2.057
C -0.100 1.270 1.875
H -0.802 -3.935 0.020
H 0.531 2.944 3.042
H 0.452 -2.719 0.398
H 0.468 0.880 -1.452
C -1.114 -0.916 -0.756
C 0.466 1.343 -0.476
C -0.134 -3.179 -0.391
C 1.070 2.583 -0.278
SMILES: O/C(=C/Oc1ccccc1)CF

21
C9H9FO2
C 0.717 -1.489 -2.939
H 0.559 -2.197 -3.740
H -0.939 -1.504 2.272
C 1.783 -0.594 -2.998
C 1.977 0.308 -1.961
H 2.457 -0.605 -3.842
C -0.155 -1.474 -1.860
C 0.050 -0.562 -0.831
C -0.968 0.512 0.990
H -1.575 2.427 2.607
C -1.148 0.372 2.305
O -1.135 -0.831 2.933
O -0.838 -0.619 0.219
H -2.279 1.332 3.828
H 1.286 1.010 -0.045
H -0.993 -2.153 -1.801
C 1.116 0.328 -0.866
H 2.808 0.998 -1.991
H -0.981 1.466 0.486
C -1.413 1.526 3.196
F -0.331 1.749 4.038
SMILES: O/C(=C\Oc1ccccc1)CF